**Enthalpies of isomers of C4H7FO2, computed (isolated molecules, 298.15 K, machine-learned potential, ±0.7 kJ/mol)**

| isomer | ΔH relative to the lowest isomer listed (kJ/mol) |
| --- | --- |
| CO/C=C/[C@@H](O)F | 0 |
| CO/C=C\[C@@H](O)F | 8 |